Bond strengths (calculated, gas phase, 298.15 K, some bonds left out, ±0.5 kcal/mol)

SCSc1ncccn1:

bond: radicals formed | bond dissociation enthalpy (kcal/mol)
- C-S: sulfanyl radical, [SH] + [CH2]Sc1ncccn1 | 68.0
- C-S: [CH2]S + [S]c1ncccn1 | 70.7
- C-S: [S]CS + [c]1ncccn1 | 87.5
- S-H: [S]CSc1ncccn1 + hydrogen atom, [H] | 87.5
- C-H: S[CH]Sc1ncccn1 + hydrogen atom, [H] | 91.6
- C-H: SCSc1n[c]ccn1 + hydrogen atom, [H] | 106.8
- C-H: SCSc1nc[c]cn1 + hydrogen atom, [H] | 115.3

COC(=O)C(C)OO:

- C-O: methyl radical, [CH3] + CC(OO)C([O])=O | 90.0
- C-O: methoxy radical, C[O] + CC([C]=O)OO | 100.7
- C-O: C[CH]C(=O)OC + [O]O | 64.7
- O-O: COC(=O)C(C)[O] + hydroxyl radical, [OH] | 48.5
- C-H: [CH2]OC(=O)C(C)OO + hydrogen atom, [H] | 99.9
- C-H: [CH2]C(OO)C(=O)OC + hydrogen atom, [H] | 103.4
- O-H: COC(=O)C(C)O[O] + hydrogen atom, [H] | 89.9

c1cc2cocc2cn1:

- C-H: [c]1cc2cocc2cn1 + hydrogen atom, [H] | 109.8
- C-H: [c]1cncc2cocc12 + hydrogen atom, [H] | 113.5
- C-H: [c]1occ2cnccc12 + hydrogen atom, [H] | 120.5
- C-H: [c]1occ2ccncc12 + hydrogen atom, [H] | 120.2
- C-H: [c]1nccc2cocc12 + hydrogen atom, [H] | 104.8